## Vibrations (computed, isolated molecules, harmonic)

### N[C@H]1CCCC[C@H](/C=C/C#Cc2nnsn2)C1, C12H16N4S

Frequencies (harmonic, cm-1): 16, 28, 31, 73, 89, 100, 137, 148, 162, 198, 274, 282, 307, 312, 362, 373, 393, 427, 466, 476, 501, 508, 525, 554, 564, 618, 695, 743, 777, 807, 816, 826, 854, 863, 873, 892, 920, 964, 972, 990, 997, 1014, 1043, 1058, 1088, 1093, 1107, 1127, 1151, 1185, 1190, 1219, 1238, 1275, 1287, 1293, 1304, 1312, 1334, 1339, 1350, 1352, 1381, 1385, 1400, 1405, 1417, 1436, 1483, 1486, 1491, 1496, 1508, 1509, 1658, 1676, 2287, 2962, 3009, 3018, 3019, 3023, 3025, 3028, 3061, 3064, 3067, 3072, 3076, 3149, 3186, 3492, 3579
Zero-point energy: 7.385 eV
Entropy at 298.15 K (vibrations below 60 cm^-1 counted as 60): 543.6 J/(mol K)
Rotational constants (GHz): 1.360, 0.110, 0.104

### N[C@H]1CCCC[C@H](/C=C\C#Cc2nnsn2)C1, C12H16N4S

Frequencies (harmonic, cm-1): 16, 30, 41, 65, 71, 119, 133, 157, 185, 259, 261, 276, 304, 316, 347, 366, 408, 438, 442, 459, 500, 518, 553, 566, 616, 653, 712, 743, 745, 752, 804, 815, 854, 868, 875, 877, 900, 948, 966, 979, 984, 1024, 1044, 1055, 1074, 1089, 1092, 1122, 1156, 1185, 1193, 1207, 1231, 1244, 1269, 1295, 1299, 1320, 1334, 1352, 1367, 1378, 1395, 1397, 1404, 1405, 1425, 1431, 1483, 1485, 1486, 1492, 1500, 1511, 1650, 1658, 2286, 2956, 3013, 3015, 3022, 3026, 3037, 3051, 3056, 3064, 3070, 3079, 3084, 3147, 3186, 3496, 3582
Zero-point energy: 7.386 eV
Entropy at 298.15 K (vibrations below 60 cm^-1 counted as 60): 539.4 J/(mol K)
Rotational constants (GHz): 0.761, 0.215, 0.182